Calculated geometry (gas phase, Å, at the energy minimum)

26
C10H11FN2O2
F 0.417 4.572 -2.011
H -1.604 -3.110 1.880
C -1.252 -0.823 0.876
C 0.864 0.719 -0.677
H -1.225 0.261 0.816
C 0.497 0.970 -1.999
H 1.615 -1.285 -0.866
C 0.562 3.313 -1.572
H 0.324 0.143 -2.675
C 0.921 3.102 -0.255
H -0.964 -2.882 3.486
H 1.073 3.944 0.402
C 0.344 2.271 -2.459
O -1.422 -3.330 -0.253
C 1.008 -0.694 -0.179
H -2.233 -1.194 0.589
H 1.335 1.599 1.219
H 0.065 2.486 -3.479
C -0.466 -2.622 -0.528
H 0.332 -2.949 -1.208
N -1.275 -2.499 2.611
C -0.904 -1.236 2.301
C 1.070 1.790 0.187
N -0.277 -1.371 -0.053
H 1.509 -0.688 0.791
O -0.317 -0.487 3.062

Structure: NC(=O)CN(C=O)Cc1ccc(F)cc1

13
C3H8ClP
H -0.531 -0.517 -1.394
C 0.953 0.595 -0.270
H -1.744 -0.566 0.467
Cl 1.087 0.122 -2.957
C -1.403 0.084 1.269
H 2.038 0.704 -0.263
H -1.828 -0.271 2.206
P 0.429 0.172 1.454
H 0.541 1.580 -0.500
H -1.781 1.090 1.095
C 0.546 -0.402 -1.329
H 0.999 -1.374 -1.153
H 0.693 -1.217 1.377

Structure: C[P@H]CCCl

46
C18H23N3O2
N 1.169 -0.999 -0.448
C -1.647 4.462 0.425
C -2.523 -3.604 0.349
C 3.519 -1.508 -0.667
C -0.740 1.030 -0.954
C 2.931 3.500 1.559
H -3.844 -3.300 -1.318
H -0.419 -4.058 0.069
H 3.593 1.583 0.811
H -2.643 2.915 -0.707
N 1.645 1.906 0.293
H -1.259 -1.554 1.592
H 1.950 5.313 2.134
C 1.870 4.362 1.624
H 3.882 3.736 2.012
C -0.487 4.851 1.038
H -2.514 5.107 0.439
H -2.722 -1.207 -0.979
H 3.992 -1.785 0.274
H -0.390 -2.734 -1.789
H -0.418 5.805 1.544
C -0.539 -2.108 0.987
C -2.774 -3.245 -1.110
H 4.038 -2.025 -1.468
H 0.387 -2.150 1.560
C 2.764 2.279 0.875
O 1.790 -3.158 -0.769
H -0.574 -1.092 -2.359
H -2.899 -4.617 0.517
H -3.116 -2.942 0.989
C -1.059 -3.528 0.776
N -2.304 -1.936 -1.544
C 2.082 -1.976 -0.639
C 0.575 2.751 0.354
O -0.829 0.028 0.057
C -1.718 3.212 -0.230
H -2.291 -3.986 -1.752
C -0.861 -1.780 -1.560
C 0.648 4.003 1.014
H 0.137 0.870 -1.583
H 1.479 -0.059 -0.216
H -1.629 1.000 -1.590
H 3.605 -0.432 -0.807
H -0.955 -4.045 1.731
C -0.643 2.360 -0.274
C -0.261 -1.243 -0.259

Structure: CC(=O)N[C@]1(OCc2cccc3cccnc23)CCCCNC1